Computed conformers of CC(=O)OCOCC(F)(F)F (gas phase, atoms numbered as in the SMILES, hydrogens last, from a machine-learned potential, ±0.4 kJ/mol):

| conformer | shape | relative energy (kJ/mol) |
| --- | --- | --- |
| 1 | C1-C2-O4-C5 179°; C2-O4-C5-O6 -79°; O4-C5-O6-C7 114°; C5-O6-C7-C8 90°; O6-C7-C8-F9 60° | 0.00 |
| 2 | C1-C2-O4-C5 179°; C2-O4-C5-O6 93°; O4-C5-O6-C7 -81°; C5-O6-C7-C8 -161°; O6-C7-C8-F9 -179° | 2.48 |
| 3 | C1-C2-O4-C5 179°; C2-O4-C5-O6 177°; O4-C5-O6-C7 72°; C5-O6-C7-C8 96°; O6-C7-C8-F9 -61° | 7.15 |
| 4 | C1-C2-O4-C5 -179°; C2-O4-C5-O6 177°; O4-C5-O6-C7 69°; C5-O6-C7-C8 173°; O6-C7-C8-F9 -180° | 7.18 |